**Calculated electron affinities of radicals (isolated molecules, 298.15 K, from a machine-learned potential, ±0.5 kcal/mol)**

| radical | anion | electron affinity (kcal/mol) |
| --- | --- | --- |
| CSCNS(=O)(=O)[CH]N | CSCNS(=O)(=O)[CH-]N | 39.3 |
| CSCNS(=O)(=O)[CH]C(C)C | CSCNS(=O)(=O)[CH-]C(C)C | 51.1 |
| CSCNS(=O)(=O)[CH]F | CSCNS(=O)(=O)[CH-]F | 51.6 |
| CSCNS(=O)(=O)[CH]CN | CSCNS(=O)(=O)[CH-]CN | 52.4 |
| CSCNS(=O)(=O)[CH]Cc1ccccc1 | CSCNS(=O)(=O)[CH-]Cc1ccccc1 | 53.1 |
| CSCNS(=O)(=O)C[NH] | CSCNS(=O)(=O)C[NH-] | 54.5 |
| CSCNS(=O)(=O)[CH]Cl | CSCNS(=O)(=O)[CH-]Cl | 56.8 |
| CSCNS(=O)(=O)[CH]CO | CSCNS(=O)(=O)[CH-]CO | 60.7 |
| CSCNS(=O)(=O)[CH]C(F)(F)F | CSCNS(=O)(=O)[CH-]C(F)(F)F | 73.3 |
| CSC[N]S(=O)(=O)CC(C)C | CSC[N-]S(=O)(=O)CC(C)C | 74.3 |
| CSC[N]S(=O)(=O)CCc1ccccc1 | CSC[N-]S(=O)(=O)CCc1ccccc1 | 75.8 |
| CSC[N]S(=O)(=O)CCN | CSC[N-]S(=O)(=O)CCN | 76.3 |
| CSC[N]S(=O)(=O)CN | CSC[N-]S(=O)(=O)CN | 76.8 |
| CSC[N]S(=O)(=O)CCO | CSC[N-]S(=O)(=O)CCO | 80.5 |
| CSC[N]S(=O)(=O)CCl | CSC[N-]S(=O)(=O)CCl | 81.2 |
| CSC[N]S(=O)(=O)CF | CSC[N-]S(=O)(=O)CF | 81.7 |
| CSC[N]S(=O)(=O)CC(F)(F)F | CSC[N-]S(=O)(=O)CC(F)(F)F | 84.1 |